**Bond dissociation enthalpies, computed (gas phase, 298.15 K, ±1.9 kJ/mol)**

**SC1CCCC1Cl**

{"bond": "C-S", "radicals_formed": "sulfanyl radical ([SH]) + ClC1[CH]CCC1", "bond_dissociation_enthalpy_kj_per_mol": 296}
{"bond": "C-Cl", "radicals_formed": "SC1[CH]CCC1 + chlorine atom ([Cl])", "bond_dissociation_enthalpy_kj_per_mol": 346}
{"bond": "S-H", "radicals_formed": "[S]C1CCCC1Cl + hydrogen atom ([H])", "bond_dissociation_enthalpy_kj_per_mol": 366}
{"bond": "C-H", "radicals_formed": "S[C]1CCCC1Cl + hydrogen atom ([H])", "bond_dissociation_enthalpy_kj_per_mol": 374}
{"bond": "C-H", "radicals_formed": "SC1CCC[C]1Cl + hydrogen atom ([H])", "bond_dissociation_enthalpy_kj_per_mol": 393}
{"bond": "C-H", "radicals_formed": "SC1CC[CH]C1Cl + hydrogen atom ([H])", "bond_dissociation_enthalpy_kj_per_mol": 401}
{"bond": "C-H", "radicals_formed": "SC1[CH]CCC1Cl + hydrogen atom ([H])", "bond_dissociation_enthalpy_kj_per_mol": 402}
{"bond": "C-H", "radicals_formed": "SC1C[CH]CC1Cl + hydrogen atom ([H])", "bond_dissociation_enthalpy_kj_per_mol": 406}

**SC1CCCC1S**

{"bond": "C-S", "radicals_formed": "sulfanyl radical ([SH]) + SC1[CH]CCC1", "bond_dissociation_enthalpy_kj_per_mol": 303}
{"bond": "S-H", "radicals_formed": "[S]C1CCCC1S + hydrogen atom ([H])", "bond_dissociation_enthalpy_kj_per_mol": 366}
{"bond": "C-H", "radicals_formed": "S[C]1CCCC1S + hydrogen atom ([H])", "bond_dissociation_enthalpy_kj_per_mol": 378}
{"bond": "C-H", "radicals_formed": "SC1C[CH]CC1S + hydrogen atom ([H])", "bond_dissociation_enthalpy_kj_per_mol": 404}
{"bond": "C-H", "radicals_formed": "SC1[CH]CCC1S + hydrogen atom ([H])", "bond_dissociation_enthalpy_kj_per_mol": 406}

**[N-]=[N+]=NC1CCCC1**

{"bond": "C-N", "radicals_formed": "[N]=[N+]=[N-] + [CH]1CCCC1", "bond_dissociation_enthalpy_kj_per_mol": 297}
{"bond": "C-H", "radicals_formed": "[N-]=[N+]=N[C]1CCCC1 + hydrogen atom ([H])", "bond_dissociation_enthalpy_kj_per_mol": 371}
{"bond": "C-H", "radicals_formed": "[N-]=[N+]=NC1C[CH]CC1 + hydrogen atom ([H])", "bond_dissociation_enthalpy_kj_per_mol": 404}
{"bond": "C-H", "radicals_formed": "[N-]=[N+]=NC1[CH]CCC1 + hydrogen atom ([H])", "bond_dissociation_enthalpy_kj_per_mol": 406}

**C#CC1CCCCC1F**

{"bond": "C-H", "radicals_formed": "C#C[C]1CCCCC1F + hydrogen atom ([H])", "bond_dissociation_enthalpy_kj_per_mol": 370}
{"bond": "C-H", "radicals_formed": "C#CC1CC[CH]CC1F + hydrogen atom ([H])", "bond_dissociation_enthalpy_kj_per_mol": 416}
{"bond": "C-H", "radicals_formed": "C#CC1CCCC[C]1F + hydrogen atom ([H])", "bond_dissociation_enthalpy_kj_per_mol": 417}
{"bond": "C-H", "radicals_formed": "C#CC1C[CH]CCC1F + hydrogen atom ([H])", "bond_dissociation_enthalpy_kj_per_mol": 417}
{"bond": "C-H", "radicals_formed": "C#CC1CCC[CH]C1F + hydrogen atom ([H])", "bond_dissociation_enthalpy_kj_per_mol": 420}
{"bond": "C-H", "radicals_formed": "C#CC1[CH]CCCC1F + hydrogen atom ([H])", "bond_dissociation_enthalpy_kj_per_mol": 420}
{"bond": "C-F", "radicals_formed": "C#CC1[CH]CCCC1 + fluorine atom ([F])", "bond_dissociation_enthalpy_kj_per_mol": 484}
{"bond": "C-C", "radicals_formed": "[C]#C + FC1[CH]CCCC1", "bond_dissociation_enthalpy_kj_per_mol": 522}
{"bond": "C-H", "radicals_formed": "[C]#CC1CCCCC1F + hydrogen atom ([H])", "bond_dissociation_enthalpy_kj_per_mol": 557}